Isomers, computed (isolated molecules, 298.15 K):

C13H22F3N3O4 (±4 kJ/mol)

| isomer | ΔH relative to the lowest isomer listed (kJ/mol) |
| --- | --- |
| CN(C)[C@@H]1[C@@H](N)[C@@H](/C=N\O)O[C@H]2[C@H]1[C@@H](OC(F)(F)F)CC[C@H]2O | 41 |
| CN(CF)CO[C@@]1(O)C[C@H](C(F)F)O[C@@H](/C=N/[C@@H]2CCNC2)O1 | 0 |

C6H10OS (±0.8 kJ/mol)

| isomer | ΔH relative to the lowest isomer listed (kJ/mol) |
| --- | --- |
| CS[C@@H]1CC[C@@H]1C=O | 5 |
| CS[C@@H]1CC[C@H]1C=O | 0 |

C6H8N4O3S (±3 kJ/mol)

| isomer | ΔH relative to the lowest isomer listed (kJ/mol) |
| --- | --- |
| CC(=O)[C@@]1(S(=O)(=O)c2cnn[nH]2)CN1 | 297 |
| NS(=O)(=O)C1(Oc2cnncn2)CC1 | 274 |
| NS(=O)(=O)c1cc2c(nn1)OCNC2 | 184 |
| CO[C@@H](NC(C)=O)C(=O)c1nnsn1 | 140 |
| CC(=O)CC(=O)NCOc1nnsn1 | 94 |
| CC(=O)Nc1ncc(S(N)(=O)=O)cn1 | 0 |

C10H10N4O (±1 kJ/mol)

| isomer | ΔH relative to the lowest isomer listed (kJ/mol) |
| --- | --- |
| CCc1nc2cnccc2nc1/C=N\O | 4 |
| CCc1nc2cnccc2nc1/C=N/O | 0 |

C8H10O3S (±0.9 kJ/mol)

| isomer | ΔH relative to the lowest isomer listed (kJ/mol) |
| --- | --- |
| C=C/C=C(\C(=O)[S@@](C)=O)[C@@H]1CO1 | 7 |
| C=C/C=C(\C(=O)[S@@](C)=O)[C@H]1CO1 | 7 |
| C=C/C=C(/C(=O)[S@@](C)=O)[C@@H]1CO1 | 0 |
| C=C/C=C(/C(=O)[S@@](C)=O)[C@H]1CO1 | 0 |

C14H14BFN2O4S (±1.4 kJ/mol)

| isomer | ΔH relative to the lowest isomer listed (kJ/mol) |
| --- | --- |
| Nc1cc(O/C=N\c2ccccc2)c(S)c(OCB(O)O)c1F | 5 |
| Nc1cc(O/C=N/c2ccccc2)c(S)c(OCB(O)O)c1F | 0 |

C15H24F2N2O2 (±4 kJ/mol)

| isomer | ΔH relative to the lowest isomer listed (kJ/mol) |
| --- | --- |
| CC(=O)N[C@@]1(C(F)F)CC[C@@]23OCC[C@@H]2CCC[C@@H]3NC1 | 36 |
| O=C(OC1NCCCN1)[C@@]12CCCC[C@@H]1[C@@H](C(F)F)CC2 | 0 |

C8H7F3NO2P (±3 kJ/mol)

| isomer | ΔH relative to the lowest isomer listed (kJ/mol) |
| --- | --- |
| O=[N+]([O-])c1ccc(C[P@@H]C(F)(F)F)cc1 | 27 |
| O=[N+]([O-])c1ccc([P@@H]CC(F)(F)F)cc1 | 0 |